Computed heats of reaction (isolated molecules, 298.15 K, ±0.03 eV)

reaction	type	ΔH (eV)	Gibbs energy of reaction (eV)
O=CCC(O)c1cccs1 + OO (hydrogen peroxide) → O=C(O)CC(O)c1cccs1 + O (water)	oxidation of the C(=O)-H group with hydrogen peroxide	-3.845	-3.784
O=CCC(O)c1cccs1 + C (methane) → CC(O)c1cccs1 + CC=O (acetaldehyde)	exchange of groups with methane	0.152	0.039
O=CCC(O)c1cccs1 + O[N+](=O)[O-] (nitric acid) → O=CCC(O)c1ccc([N+](=O)[O-])s1 + O (water)	nitration of the aromatic ring with nitric acid	-1.153	-1.090
O=CCC(O)c1cccs1 + C#N (hydrogen cyanide) → N#CC(O)CC(O)c1cccs1	addition of hydrogen cyanide to the carbonyl group	-0.657	-0.162
O=CCC(O)c1cccs1 + ClCl (chlorine) → O=CC(Cl)C(O)c1cccs1 + Cl (hydrogen chloride)	chlorination of a saturated carbon	-1.099	-1.094
O=CCC(O)c1cccs1 + ClCl (chlorine) → O=CCC(O)(Cl)c1cccs1 + Cl (hydrogen chloride)	chlorination of a saturated carbon	-1.395	-1.350
O=CCC(O)c1cccs1 → O=CC=Cc1cccs1 + O (water)	loss of water	0.171	-0.328
O=CCC(O)c1cccs1 + O (water) → OC(O)CC(O)c1cccs1	hydration of the carbonyl group	-0.379	0.126
O=CCC(O)c1ccncc1 + ClCl (chlorine) → O=CC(Cl)C(O)c1ccncc1 + Cl (hydrogen chloride)	chlorination of a saturated carbon	-1.109	-1.081
O=CCC(O)c1ccncc1 + ClCl (chlorine) → O=CCC(O)(Cl)c1ccncc1 + Cl (hydrogen chloride)	chlorination of a saturated carbon	-1.385	-1.338
O=CCC(O)c1ccncc1 + C (methane) → CCC=O (propanal) + OCc1ccncc1	exchange of groups with methane	0.343	0.210
O=CCC(O)c1ccncc1 + OO (hydrogen peroxide) → O=C(O)CC(O)c1ccncc1 + O (water)	oxidation of the C(=O)-H group with hydrogen peroxide	-3.856	-3.796
O=CCC(O)c1ccncc1 + [H][H] (hydrogen) → OCCC(O)c1ccncc1	hydrogenation of the C=O bond	-0.741	-0.362
O=CCC(O)c1ccncc1 + CO (methanol) → COC(O)CC(O)c1ccncc1	addition of methanol to the carbonyl group	-0.534	0.042
O=CCC(O)c1ccncc1 + NO (hydroxylamine) → ON=CCC(O)c1ccncc1 + O (water)	oxime formation	-0.557	-0.494
O=CCC(O)c1ccncc1 + ClCl (chlorine) → O=CCC(O)c1ccncc1Cl + Cl (hydrogen chloride)	chlorination of the aromatic ring	-1.276	-1.241
O=[N+]([O-])CC(O)Cc1ccccc1 + O[N+](=O)[O-] (nitric acid) → O=[N+]([O-])CC(O)Cc1cccc([N+](=O)[O-])c1 + O (water)	nitration of the aromatic ring with nitric acid	-1.279	-1.217
O=[N+]([O-])CC(O)Cc1ccccc1 + ClCl (chlorine) → O=[N+]([O-])CC(O)C(Cl)c1ccccc1 + Cl (hydrogen chloride)	chlorination of a saturated carbon	-1.217	-1.191
O=[N+]([O-])CC(O)Cc1ccccc1 + C (methane) → CCc1ccccc1 (ethylbenzene) + O=[N+]([O-])CCO	exchange of groups with methane	0.313	0.177
O=[N+]([O-])CC(O)Cc1ccccc1 + ClCl (chlorine) → O=[N+]([O-])CC(O)Cc1cccc(Cl)c1 + Cl (hydrogen chloride)	chlorination of the aromatic ring	-1.271	-1.242
O=[N+]([O-])CC(O)Cc1ccccc1 → O=[N+]([O-])C=CCc1ccccc1 + O (water)	loss of water	0.545	0.025
O=[N+]([O-])CC(O)Cc1ccccc1 → O=C(Cc1ccccc1)C[N+](=O)[O-] + [H][H] (hydrogen)	loss of hydrogen from the alcohol	0.862	0.449
O=[N+]([O-])CC(O)Cc1ccccc1 + ClCl (chlorine) → O=[N+]([O-])CC(O)(Cl)Cc1ccccc1 + Cl (hydrogen chloride)	chlorination of a saturated carbon	-1.428	-1.392
O=[N+]([O-])CC(O)Cc1ccccc1 + O[N+](=O)[O-] (nitric acid) → O=[N+]([O-])CC(O)Cc1ccc([N+](=O)[O-])cc1 + O (water)	nitration of the aromatic ring with nitric acid	-1.301	-1.234
O=[N+]([O-])c1ccc(C(O)CCl)cc1 + O[N+](=O)[O-] (nitric acid) → O=[N+]([O-])c1ccc(C(O)CCl)cc1[N+](=O)[O-] + O (water)	nitration of the aromatic ring with nitric acid	-0.813	-0.741
O=[N+]([O-])c1ccc(C(O)CCl)cc1 + 3 [H][H] (hydrogen) → Nc1ccc(C(O)CCl)cc1 + 2 O (water)	reduction of the nitro group with hydrogen	-4.758	-4.622
O=[N+]([O-])c1ccc(C(O)CCl)cc1 + O[N+](=O)[O-] (nitric acid) → O=[N+]([O-])c1ccc(C(O)CCl)c([N+](=O)[O-])c1 + O (water)	nitration of the aromatic ring with nitric acid	-1.075	-0.990
O=[N+]([O-])c1ccc(C(O)CCl)cc1 + ClCl (chlorine) → O=[N+]([O-])c1ccc(C(O)(Cl)CCl)cc1 + Cl (hydrogen chloride)	chlorination of a saturated carbon	-1.348	-1.298
O=[N+]([O-])c1ccc(C(O)CCl)cc1 + ClCl (chlorine) → O=[N+]([O-])c1ccc(C(O)CCl)cc1Cl + Cl (hydrogen chloride)	chlorination of the aromatic ring	-0.957	-0.930
O=[N+]([O-])c1ccc(C(O)CCl)cc1 + O (water) → O=[N+]([O-])c1ccc(C(O)CO)cc1 + Cl (hydrogen chloride)	exchange of chlorine for hydroxyl	0.224	0.240
O=[N+]([O-])c1ccc(C(O)CCl)cc1 → O=[N+]([O-])c1ccc(C=CCl)cc1 + O (water)	loss of water	0.442	-0.068
O=[N+]([O-])c1ccc(C(O)CCl)cc1 + ClCl (chlorine) → O=[N+]([O-])c1ccc(C(O)C(Cl)Cl)cc1 + Cl (hydrogen chloride)	chlorination of a saturated carbon	-1.092	-1.054
O=[N+]([O-])c1ccc(CC(O)C2CCC2)cc1 + [H][H] (hydrogen) → CCC(C)C(O)Cc1ccc([N+](=O)[O-])cc1	opening of the four-membered ring with hydrogen	-1.469	-1.144
O=[N+]([O-])c1ccc(CC(O)C2CCC2)cc1 + ClCl (chlorine) → O=[N+]([O-])c1ccc(CC(O)C2CCC2)c(Cl)c1 + Cl (hydrogen chloride)	chlorination of the aromatic ring	-1.249	-1.215
O=[N+]([O-])c1ccc(CC(O)C2CCC2)cc1 + O[N+](=O)[O-] (nitric acid) → O=[N+]([O-])c1ccc(CC(O)C2CCC2)c([N+](=O)[O-])c1 + O (water)	nitration of the aromatic ring with nitric acid	-1.107	-1.010
O=[N+]([O-])c1ccc(CC(O)C2CCC2)cc1 + [H][H] (hydrogen) → CCCCC(O)Cc1ccc([N+](=O)[O-])cc1	opening of the four-membered ring with hydrogen	-1.407	-1.098
O=[N+]([O-])c1ccc(CC(O)C2CCC2)cc1 + ClCl (chlorine) → O=[N+]([O-])c1ccc(CC(O)C2(Cl)CCC2)cc1 + Cl (hydrogen chloride)	chlorination of a saturated carbon	-1.442	-1.375
O=[N+]([O-])c1ccc(CC(O)C2CCC2)cc1 + ClCl (chlorine) → O=[N+]([O-])c1ccc(CC(O)(Cl)C2CCC2)cc1 + Cl (hydrogen chloride)	chlorination of a saturated carbon	-1.541	-1.484
O=[N+]([O-])c1ccc(CC(O)C2CCC2)cc1 → O=C(Cc1ccc([N+](=O)[O-])cc1)C1CCC1 + [H][H] (hydrogen)	loss of hydrogen from the alcohol	0.668	0.284
O=[N+]([O-])c1ccc(CC(O)C2CCC2)cc1 + C (methane) → CC1CCC1 (methylcyclobutane) + O=[N+]([O-])c1ccc(CCO)cc1	exchange of groups with methane	0.324	0.206
O=[N+]([O-])c1ccc(CC(O)CO)cc1 → C=C(O)Cc1ccc([N+](=O)[O-])cc1 + O (water)	loss of water	0.228	-0.261
O=[N+]([O-])c1ccc(CC(O)CO)cc1 + O[N+](=O)[O-] (nitric acid) → O=[N+]([O-])c1ccc(CC(O)CO)c([N+](=O)[O-])c1 + O (water)	nitration of the aromatic ring with nitric acid	-1.118	-1.027
O=[N+]([O-])c1ccc(CC(O)CO)cc1 + ClCl (chlorine) → O=[N+]([O-])c1ccc(CC(O)CO)c(Cl)c1 + Cl (hydrogen chloride)	chlorination of the aromatic ring	-1.232	-1.200
O=[N+]([O-])c1ccc(CC(O)CO)cc1 + ClCl (chlorine) → O=[N+]([O-])c1ccc(C(Cl)C(O)CO)cc1 + Cl (hydrogen chloride)	chlorination of a saturated carbon	-1.207	-1.164
O=[N+]([O-])c1ccc(CC(O)CO)cc1 + 3 [H][H] (hydrogen) → Nc1ccc(CC(O)CO)cc1 + 2 O (water)	reduction of the nitro group with hydrogen	-4.753	-4.618
O=[N+]([O-])c1ccc(CC(O)CO)cc1 + ClCl (chlorine) → O=[N+]([O-])c1ccc(CC(O)C(O)Cl)cc1 + Cl (hydrogen chloride)	chlorination of a saturated carbon	-1.503	-1.439
O=[N+]([O-])c1ccc(CC(O)CO)cc1 → O=[N+]([O-])c1ccc(C=CCO)cc1 + O (water)	loss of water	0.469	-0.039
O=[N+]([O-])c1ccc(CC(O)CO)cc1 → O=CC(O)Cc1ccc([N+](=O)[O-])cc1 + [H][H] (hydrogen)	loss of hydrogen from the alcohol	0.808	0.447
OB(O)C(O)Cc1ccc(C(F)(F)F)cc1 + ClCl (chlorine) → OB(O)C(O)(Cl)Cc1ccc(C(F)(F)F)cc1 + Cl (hydrogen chloride)	chlorination of a saturated carbon	-1.414	-1.368
OB(O)C(O)Cc1ccc(C(F)(F)F)cc1 + ClCl (chlorine) → OB(O)C(O)Cc1ccc(C(F)(F)F)cc1Cl + Cl (hydrogen chloride)	chlorination of the aromatic ring	-1.244	-1.204
OB(O)C(O)Cc1ccc(C(F)(F)F)cc1 + C (methane) → Cc1ccc(CC(O)B(O)O)cc1 + FC(F)F (fluoroform)	exchange of groups with methane	0.233	0.117
OB(O)C(O)Cc1ccc(C(F)(F)F)cc1 + ClCl (chlorine) → OB(O)C(O)C(Cl)c1ccc(C(F)(F)F)cc1 + Cl (hydrogen chloride)	chlorination of a saturated carbon	-1.295	-1.247
OB(O)C(O)Cc1ccc(C(F)(F)F)cc1 + O[N+](=O)[O-] (nitric acid) → O=[N+]([O-])c1cc(CC(O)B(O)O)ccc1C(F)(F)F + O (water)	nitration of the aromatic ring with nitric acid	-0.947	-0.869
OB(O)C(O)Cc1ccc(C(F)(F)F)cc1 + ClCl (chlorine) → OB(O)C(O)Cc1ccc(C(F)(F)F)c(Cl)c1 + Cl (hydrogen chloride)	chlorination of the aromatic ring	-1.133	-1.096
OB(O)C(O)Cc1ccc(C(F)(F)F)cc1 → OB(O)C=Cc1ccc(C(F)(F)F)cc1 + O (water)	loss of water	0.268	-0.236
OB(O)C(O)Cc1ccc(C(F)(F)F)cc1 + C (methane) → CCc1ccc(C(F)(F)F)cc1 + OCB(O)O	exchange of groups with methane	0.274	0.140
OB(O)CC(O)C1CO1 → OB(O)CC=C1CO1 + O (water)	loss of water	0.895	0.374
OB(O)CC(O)C1CO1 + ClCl (chlorine) → OB(O)CC(O)C1(Cl)CO1 + Cl (hydrogen chloride)	chlorination of a saturated carbon	-1.309	-1.289
OB(O)CC(O)C1CO1 + ClCl (chlorine) → OB(O)C(Cl)C(O)C1CO1 + Cl (hydrogen chloride)	chlorination of a saturated carbon	-1.127	-1.131
OB(O)CC(O)C1CO1 → OB(O)C=CC1CO1 + O (water)	loss of water	0.528	0.036
OB(O)CC(O)C1CO1 + C (methane) → CCB(O)O + OCC1CO1 (hydroxymethyloxirane)	exchange of groups with methane	0.472	0.341
OB(O)CC(O)C1CO1 + O (water) → OCC(O)C(O)CB(O)O	opening of the epoxide with water	-0.905	-0.460
OB(O)CC(O)C1CO1 + C (methane) → CB(O)O + CC(O)C1CO1	exchange of groups with methane	0.171	0.032
OB(O)CC(O)C1CO1 → O=C(CB(O)O)C1CO1 + [H][H] (hydrogen)	loss of hydrogen from the alcohol	0.644	0.244